One bond to hydrogen stretched or pressed: calculated positions (Å) and forces (eV/Å, ±0.009); atoms in the order of the SMILES, hydrogens last

molecule,bond,relaxed length (Å),length (Å),"force on H, away from its neighbour (eV/Å)",energy above the relaxed shape (eV)
C=C[C@@H](OC/C=C\C#N)[Si](C)(C)C,C13–H28,1.091,1.199,-2.634,0.158
O=[N+]([O-])c1c[nH]c2ccccc12,C10–H17,1.080,0.951,6.754,0.387
C[S@@](=O)[SiH2]Cc1ccncc1,Si4–H15,1.476,1.772,-2.855,0.524
CN(C)N1C(=O)CC(=O)NC1=O,N10–H21,1.010,0.888,8.129,0.431

C=C[C@@H](OC/C=C\C#N)[Si](C)(C)C

atom x y z Fx Fy Fz
C1 0.481 -0.051 2.770 0.020 0.017 0.001
C2 -0.405 -0.241 1.793 -0.023 -0.010 0.013
C3 -0.148 0.010 0.342 0.035 0.024 -0.007
O4 1.006 0.830 0.121 -0.011 -0.028 -0.001
C5 0.759 2.206 0.368 -0.002 0.023 0.019
C6 0.068 2.825 -0.805 -0.029 -0.001 0.006
C7 -1.147 3.386 -0.778 0.014 0.001 0.004
C8 -1.933 3.461 0.416 0.013 -0.005 -0.024
N9 -2.591 3.517 1.368 -0.015 0.003 0.022
Si10 0.181 -1.597 -0.624 -0.025 -0.012 0.084
C11 0.223 -1.168 -2.439 0.044 -0.008 0.003
C12 -1.206 -2.795 -0.266 -0.024 0.000 -0.026
C13 1.819 -2.277 -0.060 -0.048 -0.446 2.312
H14 0.234 -0.271 3.797 -0.004 -0.004 -0.003
H15 1.467 0.340 2.556 -0.002 -0.006 0.004
H16 -1.388 -0.634 2.030 -0.001 0.002 -0.005
H17 -1.035 0.489 -0.098 -0.007 0.002 -0.003
H18 1.736 2.670 0.506 -0.005 -0.001 0.001
H19 0.178 2.338 1.284 0.010 -0.004 -0.012
H20 0.593 2.783 -1.751 0.011 -0.002 -0.016
H21 -1.591 3.810 -1.667 -0.005 -0.004 0.002
H22 -0.733 -0.762 -2.772 -0.020 0.007 0.005
H23 0.996 -0.424 -2.638 -0.004 -0.005 0.000
H24 0.440 -2.049 -3.046 0.002 0.000 -0.005
H25 -1.092 -3.704 -0.860 0.001 0.008 0.010
H26 -1.216 -3.084 0.785 0.004 -0.002 0.007
H27 -2.179 -2.364 -0.508 0.014 -0.006 0.002
H28 1.804 -2.502 1.118 0.040 0.495 -2.587
H29 2.060 -3.205 -0.580 0.002 -0.027 0.093
H30 2.615 -1.559 -0.256 0.014 -0.011 0.100

O=[N+]([O-])c1c[nH]c2ccccc12

atom x y z Fx Fy Fz
O1 2.551 -2.602 -1.260 -0.002 -0.009 0.003
N2 1.403 -2.286 -0.967 0.010 0.036 0.005
O3 0.430 -3.027 -1.053 -0.015 -0.023 -0.006
C4 1.175 -0.961 -0.494 0.013 0.000 0.001
C5 2.169 -0.033 -0.338 0.024 -0.007 0.005
N6 1.607 1.114 0.129 0.012 0.006 -0.007
C7 0.244 0.943 0.278 -0.004 -0.025 0.002
C8 -0.721 1.845 0.721 -0.018 0.044 0.007
C9 -2.028 1.397 0.766 0.087 0.002 -0.009
C10 -2.364 0.087 0.383 6.269 1.890 -0.290
C11 -1.404 -0.808 -0.053 0.106 0.089 0.008
C12 -0.073 -0.375 -0.109 -0.017 -0.032 -0.016
H13 3.222 -0.130 -0.530 -0.004 0.007 -0.001
H14 2.112 1.957 0.329 -0.011 -0.007 0.000
H15 -0.459 2.852 1.014 0.006 0.001 0.002
H16 -2.807 2.067 1.101 0.011 -0.019 -0.006
H17 -3.273 -0.188 0.425 -6.460 -1.949 0.305
H18 -1.660 -1.814 -0.347 -0.007 -0.004 0.000

C[S@@](=O)[SiH2]Cc1ccncc1

atom x y z Fx Fy Fz
C1 2.866 -0.157 -2.399 -0.006 0.008 0.001
S2 1.927 0.227 -0.905 0.058 -0.055 0.045
O3 1.945 1.722 -0.725 -0.045 -0.031 -0.047
Si4 -0.075 -0.126 -1.758 -0.460 -2.578 -0.061
C5 -1.226 0.794 -0.610 -0.047 -0.087 0.016
C6 -1.178 0.234 0.781 0.017 0.012 0.036
C7 -0.237 0.683 1.706 -0.022 -0.022 -0.011
C8 -0.211 0.110 2.972 -0.009 0.003 -0.005
N9 -1.039 -0.859 3.373 0.022 0.014 0.001
C10 -1.935 -1.283 2.479 -0.008 -0.012 0.024
C11 -2.041 -0.779 1.190 -0.039 0.001 -0.040
H12 2.529 0.475 -3.218 0.003 0.003 -0.001
H13 2.732 -1.212 -2.635 -0.008 -0.010 0.000
H14 3.911 0.043 -2.173 -0.011 0.005 0.004
H15 -0.392 -1.869 -1.800 0.502 2.810 0.061
H16 -0.064 0.445 -3.120 -0.018 -0.059 -0.004
H17 -2.238 0.746 -1.017 0.004 -0.001 -0.002
H18 -0.904 1.837 -0.620 0.027 -0.017 -0.027
H19 0.467 1.461 1.441 0.007 0.013 0.004
H20 0.512 0.449 3.702 0.004 -0.001 0.009
H21 -2.605 -2.065 2.813 0.004 0.002 -0.006
H22 -2.796 -1.169 0.519 0.020 0.003 0.005

CN(C)N1C(=O)CC(=O)NC1=O

atom x y z Fx Fy Fz
C1 0.248 -1.776 1.613 -0.001 -0.033 -0.001
N2 -0.722 -0.880 1.002 0.019 -0.007 -0.043
C3 -1.421 -0.017 1.941 -0.005 0.031 0.027
N4 -0.190 -0.171 -0.082 -0.018 -0.010 0.005
C5 0.826 0.760 0.107 0.009 0.016 0.013
O6 1.284 0.979 1.204 -0.008 -0.008 -0.011
C7 1.338 1.494 -1.107 -0.002 0.022 -0.031
C8 0.731 1.163 -2.440 0.070 0.039 0.164
O9 1.075 1.692 -3.469 -0.016 -0.014 -0.034
N10 -0.255 0.206 -2.414 3.323 1.868 6.917
C11 -0.767 -0.486 -1.324 0.054 0.030 0.124
O12 -1.642 -1.294 -1.463 0.015 0.019 -0.034
H13 0.693 -2.393 0.835 -0.009 0.011 0.008
H14 1.033 -1.255 2.166 0.005 0.008 0.000
H15 -0.298 -2.429 2.290 0.003 0.006 0.003
H16 -0.755 0.637 2.509 -0.008 -0.006 -0.009
H17 -2.148 0.581 1.395 0.006 -0.011 0.007
H18 -1.963 -0.662 2.630 -0.001 0.001 -0.004
H19 1.204 2.561 -0.927 0.008 -0.019 0.000
H20 2.413 1.329 -1.169 -0.006 0.002 0.007
H21 -0.631 -0.006 -3.190 -3.439 -1.941 -7.105